Geometry (computed, gas phase, Å, at the energy minimum):

40
C14H18N6O2
C -0.3069 1.3160 0.8849
C -1.4892 0.1364 2.4307
H 0.5098 3.1188 -2.2464
H -0.5519 1.7929 -1.7406
N 0.1511 -2.3452 -3.9392
H -2.2286 -0.6813 4.2330
N 0.4728 -3.4471 1.3172
C -0.0050 -1.0122 1.0932
H 0.5062 1.5863 -3.1368
N 1.4799 1.5846 -1.2345
C 0.3107 0.1727 0.4080
C 1.2998 0.2167 -0.7394
H -2.7413 2.5022 2.6492
C 0.4292 2.0381 -2.1393
C -2.7647 1.4100 4.2116
N -0.3796 -0.9186 -2.1005
C 0.9222 -0.7435 -1.8557
H 2.9237 1.2429 -2.7749
H -1.7466 -1.8540 -3.3167
H 2.9457 -1.2411 -2.4343
O -0.4769 -3.5860 2.2762
O -3.3680 2.3690 3.3697
C 1.8914 -1.3622 -2.6378
N -0.9073 -1.0152 2.0865
H 2.1460 -2.6764 -4.3266
H -1.8195 1.7853 4.6167
N -1.2024 1.3140 1.8794
H -3.4465 1.2561 5.0456
C 2.7843 1.7977 -1.8361
H -0.0632 2.2772 0.4565
H 2.8955 2.8578 -2.0581
H -3.4679 -0.2553 3.0644
C -0.6917 -1.7102 -3.1259
C 1.4469 -2.1617 -3.6805
H 1.4383 -2.2865 0.0437
H -0.8707 -2.6957 2.4406
H 3.5676 1.5106 -1.1362
C -2.5291 0.0802 3.5123
H 2.2748 -0.0931 -0.3532
C 0.6610 -2.2803 0.7933

Structure: CN(C)[C@H](c1ccncn1)c1cnc(CCO)nc1/C=N\O

16
C5H8ClNO
H 0.6481 1.8926 -1.2401
O 1.9919 0.9857 -2.5390
H 1.3253 0.4363 -2.9565
H 2.3450 1.8863 -0.7814
C 1.5515 1.2833 -1.2214
C -2.0002 -1.0886 1.8201
Cl -2.1368 -2.5952 0.8521
H -1.0242 1.2927 -0.2607
C -0.9619 0.3781 0.3198
H -1.0934 -1.1804 2.4159
N -2.0169 0.0883 0.9860
H 0.3261 -1.3332 0.7473
H 2.2486 -0.6189 -0.4280
C 0.2872 -0.3769 0.2449
C 1.3792 0.0288 -0.4241
H -2.8694 -1.0790 2.4650

Structure: OC/C=C\C=N/CCl

16
C5H8ClNO
C 0.9179 -0.3998 -1.6768
C 1.6050 -1.0866 -0.5246
H 1.4711 0.2522 0.8154
H 0.8801 -1.7156 0.0026
O 2.2147 -0.1741 0.3651
Cl -1.6659 -0.7895 2.7942
C -1.4210 0.7211 1.8774
H 1.3727 -0.4951 -2.6554
C -0.9889 0.5583 -0.3828
H -2.4054 1.0506 1.5422
C -0.2120 0.3211 -1.5954
H -2.0411 0.8224 -0.5281
H -0.9929 1.4358 2.5721
H -0.6283 0.7453 -2.5000
H 2.3961 -1.7285 -0.9037
N -0.5022 0.4822 0.7977

Structure: OC/C=C\C=N\CCl

21
C7H11FS2
H -0.1558 -1.5708 -2.1542
C 0.5349 -0.7693 2.0170
H 1.0669 -0.1524 1.2928
C -0.6410 1.9231 2.2241
H 2.0285 0.2340 -4.7061
C -1.4279 0.8532 2.1193
H 2.4719 -0.3678 -3.0973
F 0.9887 -0.4327 3.2853
H 0.4369 1.8494 2.2169
H -1.4551 -1.2070 2.6453
H 1.3759 -1.3111 -4.1411
H -2.5041 0.9744 2.1479
C -0.2344 -0.5118 -1.9312
H 0.7739 -1.8163 1.8421
C 1.6759 -0.3115 -3.8347
H -1.0680 2.9077 2.3451
S -1.5485 -1.2094 0.3202
C -0.9599 -0.5548 1.9224
H -0.8399 0.9659 -0.5424
C -0.7783 -0.0894 -0.7837
S 0.2592 0.5967 -3.1877

Structure: C=C[C@H](CF)S/C=C/SC

28
C9H14BNO2S
C 1.0996 0.8330 2.0552
H -0.4921 2.1324 2.6763
C -1.4923 0.5634 -1.3650
O 0.5113 0.6725 0.7664
H -0.6950 -2.7133 -1.2110
C -2.7098 -0.6862 -3.0254
H 4.0226 -0.6703 1.8133
H 1.4865 -1.5840 1.2615
H -1.2648 1.5088 -0.8906
H 2.9422 1.6675 1.3610
C -2.0883 -1.8557 -2.5885
B 0.1709 -0.5606 0.2633
C -1.1740 -1.8027 -1.5451
H -2.8893 1.4370 -2.7425
H 3.1930 -0.4271 0.4445
H 3.0080 0.9573 2.9743
H 0.9910 2.3063 3.6249
H 0.9003 2.9677 1.9838
C 0.5940 2.1410 2.6238
S -3.8775 -0.6645 -4.3453
H -2.3184 -2.8011 -3.0616
H -3.8457 -1.9764 -4.5972
C -2.4074 0.5279 -2.4076
C -0.8557 -0.5967 -0.9112
N 3.1024 -0.4664 1.4513
C 2.6149 0.8180 1.9671
O 0.6857 -1.7293 0.7297
H 0.7880 0.0012 2.6947

Structure: C[C@H](CN)OB(O)c1ccc(S)cc1